Computed enthalpies of homolysis (gas phase, 298.15 K, ±2 kJ/mol):

**ON1CCCC1**

bond: radicals formed | enthalpy of homolysis (kJ/mol)
N-O: [OH] + C1CC[N]C1 | 249.4
O-H: [O]N1CCCC1 + [H] | 304.7
C-H: ON1[CH]CCC1 + [H] | 390.0
C-H: ON1C[CH]CC1 + [H] | 409.4

**CO[SiH2]C1CC1**

C-O: [CH3] + [O][SiH2]C1CC1 | 392.4
O-Si: C[O] + [SiH2]C1CC1 | 481.4
C-Si: CO[SiH2] + [CH]1CC1 | 414.8
C-H: [CH2]O[SiH2]C1CC1 + [H] | 404.1
Si-H: CO[SiH]C1CC1 + [H] | 391.3
C-H: CO[SiH2][C]1CC1 + [H] | 430.6
C-H: CO[SiH2]C1[CH]C1 + [H] | 450.3

**C#Cc1cc(CC)cc(OC)n1**

C-C: [C]#C + CCc1c[c]nc(OC)c1 | 561.5
C-C: C#Cc1c[c]cc(OC)n1 + [CH2]C | 431.9
C-C: C#Cc1cc([CH2])cc(OC)n1 + [CH3] | 331.9
C-O: C#Cc1cc(CC)c[c]n1 + C[O] | 438.6
C-O: C#Cc1cc(CC)cc([O])n1 + [CH3] | 311.4
C-H: [C]#Cc1cc(CC)cc(OC)n1 + [H] | 549.5
C-H: C#Cc1[c]c(CC)cc(OC)n1 + [H] | 481.4
C-H: C#Cc1cc([CH]C)cc(OC)n1 + [H] | 369.8
C-H: C#Cc1cc(C[CH2])cc(OC)n1 + [H] | 425.8
C-H: C#Cc1cc(CC)[c]c(OC)n1 + [H] | 481.0
C-H: C#Cc1cc(CC)cc(O[CH2])n1 + [H] | 412.2

**CC(=O)Nc1ccc(Oc2ccccc2)cc1**

C-C: [CH3] + O=[C]Nc1ccc(Oc2ccccc2)cc1 | 367.6
C-N: C[C]=O + [NH]c1ccc(Oc2ccccc2)cc1 | 339.4
C-N: CC([NH])=O + [c]1ccc(Oc2ccccc2)cc1 | 459.3
C-O: CC(=O)Nc1cc[c]cc1 + [O]c1ccccc1 | 338.9
C-O: CC(=O)Nc1ccc([O])cc1 + [c]1ccccc1 | 323.3
C-H: [CH2]C(=O)Nc1ccc(Oc2ccccc2)cc1 + [H] | 409.5
N-H: CC(=O)[N]c1ccc(Oc2ccccc2)cc1 + [H] | 391.9
C-H: CC(=O)Nc1[c]cc(Oc2ccccc2)cc1 + [H] | 472.0
C-H: CC(=O)Nc1c[c]c(Oc2ccccc2)cc1 + [H] | 475.5
C-H: CC(=O)Nc1ccc(Oc2[c]cccc2)cc1 + [H] | 474.7
C-H: CC(=O)Nc1ccc(Oc2c[c]ccc2)cc1 + [H] | 470.4
C-H: CC(=O)Nc1ccc(Oc2cc[c]cc2)cc1 + [H] | 475.1